**Calculated conformers of COCOc1nccc2c1[C@H]([N+](=O)[O-])S[C@H]1CCCC[C@@]21NO (isolated molecules, atoms numbered as in the SMILES, hydrogens last, from a machine-learned potential, ±0.1 kcal/mol)**

conformer: shape | relative energy (kcal/mol)
1: C1-O2-C3-O4 -67°; O2-C3-O4-C5 -77°; C3-O4-C5-N6 -16°; C10-C11-N12-O13 -39°; C20-C21-N22-O23 59° | 0.00
2: C1-O2-C3-O4 -71°; O2-C3-O4-C5 180°; C3-O4-C5-N6 1°; C10-C11-N12-O13 -36°; C20-C21-N22-O23 60° | 1.08
3: C1-O2-C3-O4 -67°; O2-C3-O4-C5 -75°; C3-O4-C5-N6 -13°; C10-C11-N12-O13 -38°; C20-C21-N22-O23 49° | 1.65
4: C1-O2-C3-O4 72°; O2-C3-O4-C5 -166°; C3-O4-C5-N6 -9°; C10-C11-N12-O13 -136°; C20-C21-N22-O23 170° | 2.70
5: C1-O2-C3-O4 -67°; O2-C3-O4-C5 -176°; C3-O4-C5-N6 1°; C10-C11-N12-O13 -38°; C20-C21-N22-O23 49° | 3.15